**Conformers (computed, isolated molecules, atoms numbered as in the SMILES, hydrogens last, ±0.004 eV)**

COC/C=C\OCCC(=O)O

conformer: shape, ΔE (eV)
1: C1-O2-C3-C4 -176°; O2-C3-C4-C5 -80°; C4-C5-O6-C7 144°; C5-O6-C7-C8 -80°; O6-C7-C8-C9 -72°; hydrogen bond O11-H···O2 1.82 Å, 0.000
2: C1-O2-C3-C4 72°; O2-C3-C4-C5 -111°; C4-C5-O6-C7 156°; C5-O6-C7-C8 -177°; O6-C7-C8-C9 68°, 0.015
3: C1-O2-C3-C4 -71°; O2-C3-C4-C5 111°; C4-C5-O6-C7 172°; C5-O6-C7-C8 179°; O6-C7-C8-C9 179°, 0.033
4: C1-O2-C3-C4 178°; O2-C3-C4-C5 125°; C4-C5-O6-C7 -159°; C5-O6-C7-C8 -170°; O6-C7-C8-C9 69°, 0.045
5: C1-O2-C3-C4 178°; O2-C3-C4-C5 129°; C4-C5-O6-C7 -163°; C5-O6-C7-C8 -178°; O6-C7-C8-C9 179°, 0.051

CN(C)c1ccccc1N[C@H](c1ccncn1)C(F)F

1: C1-N2-C4-C5 -24°; C8-C9-N10-C11 20°; C9-N10-C11-C12 -85°; N10-C11-C12-C13 -10°; N10-C11-C18-F19 56°, 0.000
2: C1-N2-C4-C5 -102°; C8-C9-N10-C11 -24°; C9-N10-C11-C12 -57°; N10-C11-C12-C13 -36°; N10-C11-C18-F19 179°, 0.040
3: C1-N2-C4-C5 -103°; C8-C9-N10-C11 -29°; C9-N10-C11-C12 -68°; N10-C11-C12-C13 123°; N10-C11-C18-F19 178°, 0.076
4: C1-N2-C4-C5 -13°; C8-C9-N10-C11 118°; C9-N10-C11-C12 -68°; N10-C11-C12-C13 123°; N10-C11-C18-F19 -66°, 0.099
5: C1-N2-C4-C5 -24°; C8-C9-N10-C11 19°; C9-N10-C11-C12 -85°; N10-C11-C12-C13 -40°; N10-C11-C18-F19 176°, 0.103

C=CCOC(=O)NCCN

1: C1-C2-C3-O4 -125°; C2-C3-O4-C5 -174°; C3-O4-C5-O6 0°; O4-C5-N7-C8 171°; C5-N7-C8-C9 164°, 0.000
2: C1-C2-C3-O4 127°; C2-C3-O4-C5 172°; C3-O4-C5-O6 0°; O4-C5-N7-C8 169°; C5-N7-C8-C9 -109°, 0.008
3: C1-C2-C3-O4 117°; C2-C3-O4-C5 80°; C3-O4-C5-O6 2°; O4-C5-N7-C8 -179°; C5-N7-C8-C9 83°, 0.013
4: C1-C2-C3-O4 -124°; C2-C3-O4-C5 -176°; C3-O4-C5-O6 0°; O4-C5-N7-C8 175°; C5-N7-C8-C9 -81°, 0.028
5: C1-C2-C3-O4 1°; C2-C3-O4-C5 179°; C3-O4-C5-O6 0°; O4-C5-N7-C8 177°; C5-N7-C8-C9 -82°, 0.029

C#CCCC(=O)F

1: C2-C3-C4-C5 180°; C3-C4-C5-O6 0°, 0.000
2: C2-C3-C4-C5 60°; C3-C4-C5-O6 -129°, 0.057
3: C2-C3-C4-C5 -180°; C3-C4-C5-O6 -180°, 0.092

FC(F)c1cc(C2CCC2)on1

1: F1-C2-C4-C5 -60°; C5-C6-C7-C8 127°, 0.000
2: F1-C2-C4-C5 60°; C5-C6-C7-C8 2°, 0.017
3: F1-C2-C4-C5 -58°; C5-C6-C7-C8 -52°, 0.035

CO/C=C(/Oc1ccccc1)C1CC1

1: C1-O2-C3-C4 -153°; C3-C4-O5-C6 91°; C4-O5-C6-C7 176°; C3-C4-C12-C13 -152°, 0.000
2: C1-O2-C3-C4 155°; C3-C4-O5-C6 96°; C4-O5-C6-C7 178°; C3-C4-C12-C13 -160°, 0.004
3: C1-O2-C3-C4 157°; C3-C4-O5-C6 -122°; C4-O5-C6-C7 -157°; C3-C4-C12-C13 -134°, 0.072
4: C1-O2-C3-C4 174°; C3-C4-O5-C6 123°; C4-O5-C6-C7 158°; C3-C4-C12-C13 64°, 0.074
5: C1-O2-C3-C4 -160°; C3-C4-O5-C6 -116°; C4-O5-C6-C7 -169°; C3-C4-C12-C13 37°, 0.077